Conformers of COc1ccc([C@H]2CC=CCC2)cc1, calculated (gas phase, atoms numbered as in the SMILES, hydrogens last, ±0.1 kcal/mol)

conformer,shape,energy above the lowest (kcal/mol)
1,C1-O2-C3-C4 -179°; C5-C6-C7-C8 -64°,0.00
2,C1-O2-C3-C4 0°; C5-C6-C7-C8 -73°,0.19
3,C1-O2-C3-C4 -2°; C5-C6-C7-C8 -23°,0.72
4,C1-O2-C3-C4 179°; C5-C6-C7-C8 -30°,0.90